Calculated isomers (gas phase, 298.15 K):

C6H7NO2S (±0.8 kJ/mol):

isomer,enthalpy above the lowest of these (kJ/mol)
C#C[C@](O)(C#N)C[S@](C)=O,1
C#C[C@](O)(C#N)C[S@@](C)=O,0

C5H10O2S2 (±0.8 kJ/mol):

isomer,enthalpy above the lowest of these (kJ/mol)
CS/C(C)=C/S(C)(=O)=O,1
CS/C(C)=C\S(C)(=O)=O,0

C9H11F3O2 (±1 kJ/mol):

isomer,enthalpy above the lowest of these (kJ/mol)
C=C(CO/C=C\C(F)(F)F)CC(C)=O,8
C=C(CO/C=C/C(F)(F)F)CC(C)=O,0

C5H13O2P (±1.5 kJ/mol):

isomer,enthalpy above the lowest of these (kJ/mol)
CO[C@H](O)CP(C)C,184
CP(C)C(CO)CO,189
COC[C@H](O)P(C)C,227
CO[C@](C)(O)P(C)C,197
C[C@H](CO)P(C)(C)=O,18
C[C@H](O)[C@@H](O)P(C)C,171
COCC[P@H]CCO,259
C[C@H](O)CP(C)(C)=O,0

C9H15N (±1.9 kJ/mol):

isomer,enthalpy above the lowest of these (kJ/mol)
Cc1c[nH]c(C(C)(C)C)c1,0
C#C[C@]1(N)CCCC[C@@H]1C,142
C=C[C@@H]1CC[C@H]2N[C@H]2CC1,162
C1C[C@H]2CC[C@]23CC[C@@H]3N1,159

C11H10N2O2 (±1 kJ/mol):

isomer,enthalpy above the lowest of these (kJ/mol)
N#Cc1ccc(/C=C(/O)CC(N)=O)cc1,12
N#Cc1ccc(/C=C(\O)CC(N)=O)cc1,0

C15H29NO3P2S (±1.3 kJ/mol):

isomer,enthalpy above the lowest of these (kJ/mol)
CP(C)CCO[C@H]1CSC[C@H]2[C@H]1C[C@@H]([N+](=O)[O-])[C@@]2(C)P(C)C,2
CP(C)CCO[C@H]1CSC[C@@H]2[C@H]1C[C@H]([N+](=O)[O-])[C@]2(C)P(C)C,6
CP(C)CCO[C@H]1CSC[C@H]2[C@H]1C[C@H]([N+](=O)[O-])[C@]2(C)P(C)C,3
CP(C)CCO[C@H]1CSC[C@H]2[C@@H]1C[C@@H]([N+](=O)[O-])[C@]2(C)P(C)C,0

C15H18N2O4SSi (±1.4 kJ/mol):

isomer,enthalpy above the lowest of these (kJ/mol)
COC(=O)c1ccn([Si](C)(C)CC(=O)O)c1/N=C/c1cccs1,0
COC(=O)c1ccn([Si](C)(C)CC(=O)O)c1/N=C\c1cccs1,22